Conformers, computed (isolated molecules, atoms numbered as in the SMILES, hydrogens last, machine-learned potential, ±0.1 kcal/mol)

OCC[C@H]1CC[C@H](CCC[C@@H]2CC[C@@H]3CN[C@H](F)[C@@H]3C2)CCOC1

conformer	shape	relative energy (kcal/mol)
1	H25-O1-C2-C3 -66°; O1-C2-C3-C4 -67°; C2-C3-C4-C5 81°; C6-C7-C8-C9 71°; C7-C8-C9-C10 172°	0.00
2	H25-O1-C2-C3 -31°; O1-C2-C3-C4 84°; C2-C3-C4-C5 -169°; C6-C7-C8-C9 57°; C7-C8-C9-C10 55°; hydrogen bond O1-H···O23 1.96 Å	0.64
3	H25-O1-C2-C3 63°; O1-C2-C3-C4 -79°; C2-C3-C4-C5 -69°; C6-C7-C8-C9 66°; C7-C8-C9-C10 176°; hydrogen bond O1-H···O23 1.83 Å	1.54
4	H25-O1-C2-C3 179°; O1-C2-C3-C4 61°; C2-C3-C4-C5 140°; C6-C7-C8-C9 58°; C7-C8-C9-C10 60°	2.84
5	H25-O1-C2-C3 -174°; O1-C2-C3-C4 -173°; C2-C3-C4-C5 169°; C6-C7-C8-C9 -179°; C7-C8-C9-C10 -59°	3.33

OCC[C@H]1CC[C@@H](CCC[C@H]2SCCc3cnnnc3S2)O1

conformer	shape	relative energy (kcal/mol)
1	H23-O1-C2-C3 -166°; O1-C2-C3-C4 83°; C2-C3-C4-C5 -50°; C6-C7-C8-C9 -76°; C7-C8-C9-C10 -176°; hydrogen bond O1-H···N18 2.07 Å	0.00
2	H23-O1-C2-C3 45°; O1-C2-C3-C4 -72°; C2-C3-C4-C5 -68°; C6-C7-C8-C9 49°; C7-C8-C9-C10 169°; hydrogen bond O1-H···O22 1.94 Å	0.74
3	H23-O1-C2-C3 -49°; O1-C2-C3-C4 71°; C2-C3-C4-C5 -171°; C6-C7-C8-C9 -61°; C7-C8-C9-C10 -69°; hydrogen bond O1-H···O22 1.96 Å	1.35
4	H23-O1-C2-C3 67°; O1-C2-C3-C4 59°; C2-C3-C4-C5 62°; C6-C7-C8-C9 46°; C7-C8-C9-C10 54°	1.56
5	H23-O1-C2-C3 177°; O1-C2-C3-C4 61°; C2-C3-C4-C5 62°; C6-C7-C8-C9 180°; C7-C8-C9-C10 -177°	2.26

OCC[C@H]1CC[C@H](Cc2ccno2)[C@H](F)N1

conformer	shape	relative energy (kcal/mol)
1	H17-O1-C2-C3 43°; O1-C2-C3-C4 -63°; C2-C3-C4-C5 -54°; C6-C7-C8-C9 63°; C7-C8-C9-C10 -116°; C3 on C4 equatorial; C8 on C7 equatorial; F15 on C14 axial; hydrogen bond O1-H···N16 2.05 Å	0.00
2	H17-O1-C2-C3 -177°; O1-C2-C3-C4 -57°; C2-C3-C4-C5 179°; C6-C7-C8-C9 177°; C7-C8-C9-C10 112°; C3 on C4 equatorial; C8 on C7 equatorial; F15 on C14 axial	1.28
3	H17-O1-C2-C3 -62°; O1-C2-C3-C4 -50°; C2-C3-C4-C5 -173°; C6-C7-C8-C9 62°; C7-C8-C9-C10 -120°; C3 on C4 equatorial; C8 on C7 equatorial; F15 on C14 axial	1.74
4	H17-O1-C2-C3 -176°; O1-C2-C3-C4 -69°; C2-C3-C4-C5 76°; C6-C7-C8-C9 62°; C7-C8-C9-C10 -118°; C3 on C4 equatorial; C8 on C7 equatorial; F15 on C14 axial	2.46
5	H17-O1-C2-C3 -177°; O1-C2-C3-C4 -54°; C2-C3-C4-C5 -177°; C6-C7-C8-C9 172°; C7-C8-C9-C10 -97°; C3 on C4 equatorial; C8 on C7 equatorial; F15 on C14 axial	2.47

OCC[C@H]1CC[C@H](Cc2ccno2)[C@@H](F)N1

conformer	shape	relative energy (kcal/mol)
1	H17-O1-C2-C3 49°; O1-C2-C3-C4 -65°; C2-C3-C4-C5 -59°; C6-C7-C8-C9 60°; C7-C8-C9-C10 -120°; C3 on C4 equatorial; C8 on C7 equatorial; F15 on C14 equatorial; hydrogen bond O1-H···N16 2.05 Å	0.00
2	H17-O1-C2-C3 -177°; O1-C2-C3-C4 -52°; C2-C3-C4-C5 -175°; C6-C7-C8-C9 -63°; C7-C8-C9-C10 -96°; C3 on C4 equatorial; C8 on C7 equatorial; F15 on C14 equatorial	1.38
3	H17-O1-C2-C3 172°; O1-C2-C3-C4 -65°; C2-C3-C4-C5 172°; C6-C7-C8-C9 59°; C7-C8-C9-C10 -120°; C3 on C4 equatorial; C8 on C7 equatorial; F15 on C14 equatorial	1.84
4	H17-O1-C2-C3 176°; O1-C2-C3-C4 59°; C2-C3-C4-C5 63°; C6-C7-C8-C9 60°; C7-C8-C9-C10 -119°; C3 on C4 equatorial; C8 on C7 equatorial; F15 on C14 equatorial	1.94
5	H17-O1-C2-C3 -177°; O1-C2-C3-C4 -173°; C2-C3-C4-C5 175°; C6-C7-C8-C9 -66°; C7-C8-C9-C10 -100°; C3 on C4 equatorial; C8 on C7 equatorial; F15 on C14 equatorial	2.75

OCC[C@H]1CC[C@@H](Cc2ccno2)[C@H](F)N1

conformer	shape	relative energy (kcal/mol)
1	H17-O1-C2-C3 45°; O1-C2-C3-C4 -64°; C2-C3-C4-C5 -56°; C6-C7-C8-C9 -170°; C7-C8-C9-C10 36°; C3 on C4 equatorial; C8 on C7 axial; F15 on C14 axial; hydrogen bond O1-H···N16 2.05 Å	0.00
2	H17-O1-C2-C3 178°; O1-C2-C3-C4 174°; C2-C3-C4-C5 66°; C6-C7-C8-C9 -175°; C7-C8-C9-C10 -118°; C3 on C4 equatorial; C8 on C7 axial; F15 on C14 axial	1.13
3	H17-O1-C2-C3 -66°; O1-C2-C3-C4 65°; C2-C3-C4-C5 63°; C6-C7-C8-C9 -173°; C7-C8-C9-C10 -113°; C3 on C4 equatorial; C8 on C7 axial; F15 on C14 axial	1.22
4	H17-O1-C2-C3 65°; O1-C2-C3-C4 -73°; C2-C3-C4-C5 -63°; C6-C7-C8-C9 84°; C7-C8-C9-C10 -100°; C3 on C4 equatorial; C8 on C7 axial; F15 on C14 axial; hydrogen bond O1-H···N16 2.27 Å	1.40
5	H17-O1-C2-C3 -180°; O1-C2-C3-C4 65°; C2-C3-C4-C5 165°; C6-C7-C8-C9 80°; C7-C8-C9-C10 -98°; C3 on C4 equatorial; C8 on C7 axial; F15 on C14 axial; hydrogen bond N16-H···O1 2.10 Å	2.54

OCC[C@H]1CC[C@@H](Cc2ccno2)[C@@H](F)N1

conformer	shape	relative energy (kcal/mol)
1	H17-O1-C2-C3 47°; O1-C2-C3-C4 -67°; C2-C3-C4-C5 -56°; C6-C7-C8-C9 -59°; C7-C8-C9-C10 117°; hydrogen bond O1-H···N16 2.07 Å	0.00
2	H17-O1-C2-C3 -175°; O1-C2-C3-C4 76°; C2-C3-C4-C5 178°; C6-C7-C8-C9 -58°; C7-C8-C9-C10 116°; hydrogen bond N16-H···O1 2.10 Å	0.16
3	H17-O1-C2-C3 -40°; O1-C2-C3-C4 72°; C2-C3-C4-C5 170°; C6-C7-C8-C9 -65°; C7-C8-C9-C10 -85°; C3 on C4 axial; C8 on C7 equatorial; F15 on C14 axial; hydrogen bond O1-H···N16 2.06 Å	0.39
4	H17-O1-C2-C3 -57°; O1-C2-C3-C4 65°; C2-C3-C4-C5 167°; C6-C7-C8-C9 -60°; C7-C8-C9-C10 -89°; hydrogen bond O1-H···N16 2.17 Å	0.46
5	H17-O1-C2-C3 -52°; O1-C2-C3-C4 69°; C2-C3-C4-C5 174°; C6-C7-C8-C9 -149°; C7-C8-C9-C10 -104°; C3 on C4 equatorial; C8 on C7 axial; F15 on C14 equatorial; hydrogen bond O1-H···N16 2.04 Å	0.47